## Computed electron affinities of radicals (isolated molecules, 298.15 K, machine-learned potential, ±0.02 eV)

| radical | anion | electron affinity (eV) |
| --- | --- | --- |
| [O]C(C=CC=O)c1ccccc1 | O=CC=CC([O-])c1ccccc1 | 2.908 |
| [CH2]C(=O)CC#CCC1CC1 | [CH2-]C(=O)CC#CCC1CC1 | 2.031 |
| CC(=O)[CH]C#CCC1CC1 | CC(=O)[CH-]C#CCC1CC1 | 1.983 |
| O=C([CH]c1ccccc1)C=CCCl | O=C(C=CCCl)[CH-]c1ccccc1 | 2.439 |
| [O]c1cc2ccc(-c3ccccc3)cc2o1 | [O-]c1cc2ccc(-c3ccccc3)cc2o1 | 2.465 |
| [CH2]C(=O)NC1CN(C2CC2)CCO1 | [CH2-]C(=O)NC1CN(C2CC2)CCO1 | 1.641 |
| CC(=O)[N]C1CN(C2CC2)CCO1 | CC(=O)[N-]C1CN(C2CC2)CCO1 | 2.922 |
| O=C[C]1CCCOC1 | O=C[C-]1CCCOC1 | 1.896 |